**Calculated isomers (isolated molecules, 298.15 K)**

**C13H25ClN2O3S (±4 kJ/mol)**

isomer: ΔH relative to the lowest isomer listed (kJ/mol)
CC[C@@]1(Cl)CC[C@]2([C@@H](N)O)NC[C@@](C)(S(C)(=O)=O)[C@@H]2C1: 0
CC(C)(CO)[C@@]1(Cl)C[C@H]1NCS(=O)(=O)NC1CCCC1: 147

**C3H5NO2 (±1.2 kJ/mol)**

O=C1NC[C@@H]1O: 0
O=C/C=N/CO: 50

**C10H14O2 (±0.9 kJ/mol)**

C#C[C@@H](C=C)OC/C=C\CCO: 0
C#C[C@@H](C=C)OC/C=C/CCO: 1